Distorted molecules, calculated positions (Å) and forces (eV/Å, ±0.009). Atoms in the order of the SMILES, hydrogens last

CC#C/C=C\C=N/C#N

Energy above the relaxed shape: 1.12 eV

C1: at (-0.94, -1.10, -3.11); force (-2.74, -1.41, -1.35)
C2: at (-0.58, -1.12, -1.76); force (1.22, -0.14, 2.76)
C3: at (-0.17, -1.11, -0.62); force (0.21, 0.38, 2.38)
C4: at (0.22, -1.10, 0.88); force (-0.24, -2.24, -3.29)
C5: at (0.56, -0.03, 1.59); force (-2.62, 2.65, -7.10)
C6: at (0.33, 1.38, 1.03); force (0.64, -1.26, -0.15)
N7: at (0.59, 2.48, 1.66); force (-1.01, -0.52, -0.91)
C8: at (0.91, 2.39, 2.94); force (1.78, 0.12, 2.96)
N9: at (1.33, 2.41, 4.05); force (-1.07, -0.06, -2.12)
H10: at (-1.70, -0.31, -3.26); force (0.28, -0.27, -0.32)
H11: at (-0.12, -0.96, -3.74); force (1.34, 0.58, -0.98)
H12: at (-1.39, -2.09, -3.45); force (0.31, 1.24, 0.54)
H13: at (0.31, -2.17, 1.26); force (-0.15, 1.69, -0.19)
H14: at (0.72, -0.16, 2.52); force (1.61, -0.56, 6.75)
H15: at (-0.02, 1.47, -0.03); force (0.43, -0.19, 1.02)

CSC(=O)CC(C)C

Energy above the relaxed shape: 0.52 eV

C1: at (-1.52, 1.56, 3.01); force (0.01, -0.01, 0.01)
S2: at (-1.75, 0.24, 1.80); force (0.02, 0.00, -0.03)
C3: at (-0.70, 0.86, 0.53); force (-0.16, -0.19, 0.15)
O4: at (-0.07, 1.89, 0.64); force (0.02, -0.02, -0.08)
C5: at (-0.66, 0.00, -0.71); force (-1.55, -2.74, 0.50)
C6: at (0.77, -0.32, -1.15); force (-0.17, -0.23, 0.01)
C7: at (0.76, -1.03, -2.49); force (-0.01, 0.01, -0.01)
C8: at (1.48, -1.15, -0.10); force (0.04, -0.01, 0.03)
H9: at (-1.83, 2.51, 2.58); force (-0.01, 0.02, 0.00)
H10: at (-0.48, 1.61, 3.31); force (-0.01, 0.00, 0.00)
H11: at (-2.15, 1.31, 3.87); force (0.01, 0.01, 0.00)
H12: at (-1.33, -1.11, -0.51); force (1.96, 3.28, -0.60)
H13: at (-1.18, 0.56, -1.50); force (-0.11, -0.16, 0.01)
H14: at (1.29, 0.64, -1.25); force (-0.04, 0.03, 0.01)
H15: at (1.77, -1.24, -2.83); force (0.01, 0.01, 0.00)
H16: at (0.27, -0.42, -3.26); force (0.01, -0.01, 0.01)
H17: at (0.22, -1.97, -2.43); force (0.00, 0.02, 0.01)
H18: at (0.97, -2.11, 0.05); force (-0.01, 0.01, -0.02)
H19: at (2.51, -1.37, -0.40); force (0.01, 0.00, -0.01)
H20: at (1.52, -0.64, 0.87); force (0.00, 0.01, 0.00)

CP(C)c1cccc(CCO)c1

Energy above the relaxed shape: 2.10 eV

C1: at (-1.28, 3.06, -0.54); force (0.11, -1.38, -1.45)
P2: at (-1.53, 2.12, 1.03); force (0.32, 1.55, 0.09)
C3: at (0.08, 2.52, 1.82); force (-0.28, 2.56, -2.52)
C4: at (-1.18, 0.49, 0.50); force (-0.96, -6.03, -1.45)
C5: at (-2.18, -0.60, 0.75); force (2.68, 2.61, 0.30)
C6: at (-1.89, -1.93, 0.39); force (-1.71, 0.74, 0.05)
C7: at (-0.81, -2.20, -0.42); force (1.24, -1.36, -0.67)
C8: at (0.14, -1.21, -0.81); force (-1.17, -1.69, 0.98)
C9: at (1.38, -1.52, -1.53); force (-2.70, -6.35, 1.99)
C10: at (2.42, -2.07, -0.53); force (0.09, -5.81, -5.46)
O11: at (2.83, -1.23, 0.34); force (3.41, 4.16, 3.32)
C12: at (-0.05, 0.00, -0.29); force (-2.08, 4.07, 1.68)
H13: at (-2.12, 2.73, -1.24); force (0.91, 0.75, 0.71)
H14: at (-0.30, 2.83, -1.09); force (-1.31, 0.39, 0.95)
H15: at (-1.34, 4.11, -0.30); force (-0.09, 0.26, -0.23)
H16: at (0.10, 1.94, 2.65); force (0.63, -1.97, 2.67)
H17: at (0.03, 3.58, 2.17); force (0.21, -0.66, -0.39)
H18: at (0.95, 2.38, 1.13); force (-0.58, 0.05, 0.68)
H19: at (-3.01, -0.31, 1.35); force (-0.40, -0.29, -0.02)
H20: at (-2.67, -2.66, 0.65); force (0.92, 0.19, -0.26)
H21: at (-0.64, -3.26, -0.72); force (-0.15, 0.87, 0.10)
H22: at (1.71, -0.77, -2.04); force (2.18, 4.54, -2.72)
H23: at (1.07, -2.31, -2.27); force (0.87, 0.51, 0.61)
H24: at (2.10, -3.04, -0.01); force (-0.25, 0.78, -0.97)
H25: at (3.35, -2.43, -1.22); force (-1.80, 0.81, 1.60)
H26: at (2.16, -0.92, 0.90); force (-1.19, 0.40, 0.80)
H27: at (0.59, 0.82, -0.53); force (1.08, 0.29, -0.38)

O=N[C@H](CCO)CCC(=O)O

Energy above the relaxed shape: 0.16 eV

O1: at (-1.91, 0.32, -2.28); force (-0.01, 0.07, -0.03)
N2: at (-1.43, 1.17, -1.56); force (0.00, -0.18, 0.05)
C3: at (-0.76, 0.60, -0.36); force (-0.73, -2.14, 0.21)
C4: at (-1.17, 1.42, 0.86); force (-0.05, -0.10, 0.00)
C5: at (-1.06, 0.63, 2.15); force (-0.03, -0.03, 0.01)
O6: at (0.26, 0.21, 2.45); force (0.00, 0.03, 0.02)
C7: at (0.74, 0.69, -0.65); force (0.00, -0.11, 0.00)
C8: at (1.24, -0.49, -1.47); force (0.00, 0.01, 0.02)
C9: at (1.26, -1.77, -0.68); force (0.01, 0.02, -0.04)
O10: at (0.99, -1.87, 0.50); force (0.02, -0.02, 0.04)
O11: at (1.63, -2.82, -1.42); force (0.00, -0.04, 0.02)
H12: at (-1.12, -0.54, -0.24); force (0.76, 2.45, -0.24)
H13: at (-0.57, 2.33, 0.92); force (0.02, 0.00, -0.01)
H14: at (-2.22, 1.74, 0.75); force (0.01, -0.01, 0.00)
H15: at (-1.38, 1.25, 2.99); force (0.00, 0.01, 0.01)
H16: at (-1.74, -0.23, 2.11); force (0.02, 0.03, -0.01)
H17: at (0.48, -0.54, 1.89); force (0.00, -0.03, -0.03)
H18: at (1.28, 0.75, 0.28); force (0.00, 0.00, 0.01)
H19: at (0.93, 1.62, -1.20); force (-0.01, 0.01, 0.00)
H20: at (2.26, -0.32, -1.83); force (0.00, 0.00, 0.01)
H21: at (0.63, -0.66, -2.36); force (-0.01, 0.00, 0.00)
H22: at (1.63, -3.59, -0.84); force (0.00, 0.03, -0.02)

COc1ccc(/C=C/[C@H]2C[C@@H]2[N+](=O)[O-])cc1

Energy above the relaxed shape: 0.67 eV

C1: at (4.22, -3.72, -0.62); force (-0.04, -0.01, 0.00)
O2: at (4.10, -2.44, -0.03); force (-0.01, 0.01, 0.00)
C3: at (2.90, -1.82, -0.15); force (0.03, 0.00, 0.02)
C4: at (1.79, -2.36, -0.80); force (-0.01, -0.01, -0.02)
C5: at (0.61, -1.63, -0.84); force (-0.01, -0.03, -0.01)
C6: at (0.50, -0.37, -0.26); force (-0.03, 0.01, 0.00)
C7: at (-0.77, 0.36, -0.36); force (0.05, -0.01, 0.01)
C8: at (-1.00, 1.63, -0.02); force (0.03, -0.10, -0.21)
C9: at (-2.31, 2.30, -0.13); force (-0.40, -0.65, 1.16)
C10: at (-3.60, 1.55, -0.14); force (0.83, 0.00, 1.28)
C11: at (-3.17, 2.26, 1.19); force (-2.89, 4.85, -9.58)
N12: at (-3.93, 3.56, 1.37); force (0.57, -0.99, 0.84)
O13: at (-4.06, 3.86, 2.55); force (-0.21, 0.38, 0.19)
O14: at (-4.34, 4.21, 0.42); force (0.33, -0.55, 0.13)
C15: at (1.62, 0.15, 0.39); force (0.05, -0.01, 0.03)
C16: at (2.81, -0.56, 0.45); force (-0.02, 0.02, 0.00)
H17: at (5.24, -4.04, -0.43); force (0.02, -0.01, 0.00)
H18: at (4.05, -3.68, -1.70); force (0.00, 0.00, 0.00)
H19: at (3.53, -4.43, -0.17); force (0.01, 0.01, -0.01)
H20: at (1.84, -3.33, -1.26); force (0.00, 0.01, 0.01)
H21: at (-0.25, -2.05, -1.35); force (0.01, 0.01, 0.01)
H22: at (-1.60, -0.22, -0.78); force (-0.01, -0.01, -0.01)
H23: at (-0.19, 2.24, 0.36); force (-0.01, 0.01, 0.00)
H24: at (-2.33, 3.24, -0.67); force (-0.05, 0.11, 0.32)
H25: at (-3.58, 0.48, -0.05); force (0.06, -0.07, -0.20)
H26: at (-4.40, 1.98, -0.73); force (-0.10, 0.11, 0.30)
H27: at (-2.92, 1.82, 1.99); force (1.81, -3.09, 5.76)
H28: at (1.58, 1.12, 0.88); force (-0.01, 0.00, -0.01)
H29: at (3.67, -0.17, 0.96); force (-0.01, 0.00, -0.01)

C(#C[C@H]1CO1)Cc1ccccc1

Energy above the relaxed shape: 2.78 eV

C1: at (-1.58, 0.33, 0.53); force (1.39, -1.69, 2.37)
C2: at (-2.16, 1.10, -0.18); force (-0.75, 0.11, -0.38)
C3: at (-2.91, 1.94, -1.08); force (4.75, 0.38, 2.06)
C4: at (-2.00, 2.66, -2.11); force (-8.35, 2.56, 1.15)
O5: at (-2.88, 1.57, -2.35); force (-1.72, -0.84, -3.35)
C6: at (-0.82, -0.59, 1.51); force (-2.24, -1.38, -2.43)
C7: at (0.54, -0.90, 0.92); force (-1.60, -1.28, -0.72)
C8: at (1.66, -0.66, 1.62); force (0.04, 1.53, 1.55)
C9: at (2.92, -0.77, 1.25); force (3.75, -2.26, -2.48)
C10: at (3.07, -1.48, 0.03); force (7.54, 1.42, 1.84)
C11: at (2.04, -1.84, -0.65); force (-4.54, -3.13, -4.17)
C12: at (0.73, -1.62, -0.24); force (-0.96, 0.93, -0.15)
H13: at (-3.54, 2.56, -0.55); force (-2.35, 1.00, 0.04)
H14: at (-1.09, 2.36, -2.16); force (6.20, -1.10, -0.36)
H15: at (-2.51, 3.65, -2.40); force (1.65, -1.49, 0.06)
H16: at (-0.83, -0.19, 2.50); force (0.37, 0.37, 0.30)
H17: at (-1.42, -1.60, 1.57); force (1.04, 1.89, -0.13)
H18: at (1.52, -0.31, 2.54); force (-0.70, 1.74, 3.78)
H19: at (3.89, -0.62, 1.77); force (-1.34, 0.38, 0.28)
H20: at (4.18, -1.75, -0.33); force (-2.77, 0.65, 0.78)
H21: at (2.13, -2.48, -1.55); force (0.23, 0.53, 0.37)
H22: at (-0.17, -1.88, -0.78); force (0.36, -0.31, -0.39)